Conformers, calculated (isolated molecules, atoms numbered as in the SMILES, hydrogens last, ±0.004 eV)

CO[C@H]1C[C@@H](/C=N/O)[C@@H]1/C(C#N)=N/c1cc[nH]n1:

conformer,shape,energy above the lowest (eV)
1,C1-O2-C3-C4 -178°; C4-C5-C6-N7 -132°; C6-N7-O8-H27 -180°; C5-C9-C10-C11 -55°; C10-N13-C14-C15 145°,0.000
2,C1-O2-C3-C4 -179°; C4-C5-C6-N7 111°; C6-N7-O8-H27 180°; C5-C9-C10-C11 159°; C10-N13-C14-C15 -139°,0.006
3,C1-O2-C3-C4 -179°; C4-C5-C6-N7 -130°; C6-N7-O8-H27 179°; C5-C9-C10-C11 -56°; C10-N13-C14-C15 -149°,0.012
4,C1-O2-C3-C4 -178°; C4-C5-C6-N7 -4°; C6-N7-O8-H27 180°; C5-C9-C10-C11 64°; C10-N13-C14-C15 -144°,0.038
5,C1-O2-C3-C4 76°; C4-C5-C6-N7 -3°; C6-N7-O8-H27 180°; C5-C9-C10-C11 -172°; C10-N13-C14-C15 -144°,0.058

CO[C@H]1C[C@H](/C=N/O)CC[C@H]([C@H](O)c2[nH]ncc2C(C)C)C1:

conformer,shape,energy above the lowest (eV)
1,C1-O2-C3-C4 63°; C4-C5-C6-N7 0°; C6-N7-O8-H31 180°; C10-C11-C12-O13 -62°; C11-C12-O13-H38 159°,0.000
2,C1-O2-C3-C4 155°; C4-C5-C6-N7 -124°; C6-N7-O8-H31 -180°; C10-C11-C12-O13 -178°; C11-C12-O13-H38 -175°,0.095
3,C1-O2-C3-C4 139°; C4-C5-C6-N7 122°; C6-N7-O8-H31 179°; C10-C11-C12-O13 -67°; C11-C12-O13-H38 -78°; hydrogen bond N15-H···O2 2.21 Å,0.121
4,C1-O2-C3-C4 65°; C4-C5-C6-N7 -4°; C6-N7-O8-H31 -179°; C10-C11-C12-O13 -178°; C11-C12-O13-H38 -178°,0.142
5,C1-O2-C3-C4 82°; C4-C5-C6-N7 15°; C6-N7-O8-H31 -180°; C10-C11-C12-O13 -178°; C11-C12-O13-H38 -170°,0.147